## Conformers of COC(=O)c1nncnc1C(=O)Oc1nc(NC(C)=O)co1, calculated (gas phase, atoms numbered as in the SMILES, hydrogens last, ±0.1 kcal/mol)

conformer: shape | energy above the lowest (kcal/mol)
- 1: C1-O2-C3-O4 -1°; O2-C3-C5-N6 -21°; N9-C10-C11-O12 -66°; C10-C11-O13-C14 179°; C11-O13-C14-N15 103° | 0.00
- 2: C1-O2-C3-O4 -1°; O2-C3-C5-N6 60°; N9-C10-C11-O12 -145°; C10-C11-O13-C14 -178°; C11-O13-C14-N15 -102° | 0.05
- 3: C1-O2-C3-O4 0°; O2-C3-C5-N6 -52°; N9-C10-C11-O12 137°; C10-C11-O13-C14 177°; C11-O13-C14-N15 103° | 0.07
- 4: C1-O2-C3-O4 0°; O2-C3-C5-N6 6°; N9-C10-C11-O12 -89°; C10-C11-O13-C14 14°; C11-O13-C14-N15 21° | 0.08
- 5: C1-O2-C3-O4 0°; O2-C3-C5-N6 -11°; N9-C10-C11-O12 78°; C10-C11-O13-C14 -17°; C11-O13-C14-N15 31° | 0.18